## Calculated electron affinities of radicals (gas phase, 298.15 K, ±0.5 kcal/mol)

radical: anion, electron affinity (kcal/mol)
CC(C)C1C[C](Cl)C(=O)O1: CC(C)C1C[C-](Cl)C(=O)O1, 45.6